Computed enthalpies of isomers (gas phase, 298.15 K):

C13H18OS (±1 kJ/mol):

| isomer | enthalpy above the lowest of these (kJ/mol) |
| --- | --- |
| C=C[C@H](O/C=C\c1cccs1)C(C)(C)C | 0.0 |
| C=C[C@H](O/C=C/c1cccs1)C(C)(C)C | 11.0 |

C7H17BN4O3 (±1 kJ/mol):

| isomer | enthalpy above the lowest of these (kJ/mol) |
| --- | --- |
| C=CNC[C@H]1O[C@@](C)(NN)CN1B(O)O | 0.0 |
| C=CNC[C@H]1O[C@](C)(NN)CN1B(O)O | 11.8 |

C9H20NP (±0.9 kJ/mol):

| isomer | enthalpy above the lowest of these (kJ/mol) |
| --- | --- |
| CC(C)/C=C/N(C)CP(C)C | 0.0 |
| CC(C)/C=C\N(C)CP(C)C | 18.4 |

C11H11FO (±2 kJ/mol):

| isomer | enthalpy above the lowest of these (kJ/mol) |
| --- | --- |
| CC(=O)[C@H]1C[C@@H]1c1ccc(F)cc1 | 0.0 |
| C=C(C)[C@H]1O[C@@H]1c1ccc(F)cc1 | 82.1 |
| Fc1ccc([C@H]2O[C@@H]2C2CC2)cc1 | 119.2 |

C7H9NO2 (±0.8 kJ/mol):

| isomer | enthalpy above the lowest of these (kJ/mol) |
| --- | --- |
| C#C[C@H]1C(=O)N[C@H]1CCO | 0.0 |
| C#C[C@H]1C(=O)N[C@@H]1CCO | 0.6 |

C4H7NO4Si (±0.8 kJ/mol):

| isomer | enthalpy above the lowest of these (kJ/mol) |
| --- | --- |
| O=C(/C=C/[N+](=O)[O-])OC[SiH3] | 0.0 |
| O=C(/C=C\[N+](=O)[O-])OC[SiH3] | 17.6 |